Computed bond dissociation enthalpy by substituent (gas phase, 298.15 K, ±0.02 eV)

{"substituent": "methylsulfonyl", "molecule": "C=CC(OC(C)=N)S(C)(=O)=O", "product": "[CH]=CC(OC(C)=N)S(C)(=O)=O + [H]", "bond_dissociation_enthalpy_ev": 4.881}
{"substituent": "trifluoromethoxy", "molecule": "C=CC(OC(C)=N)OC(F)(F)F", "product": "[CH]=CC(OC(C)=N)OC(F)(F)F + [H]", "bond_dissociation_enthalpy_ev": 4.866}
{"substituent": "H", "molecule": "C=CCOC(C)=N", "product": "[CH]=CCOC(C)=N + [H]", "bond_dissociation_enthalpy_ev": 4.856}
{"substituent": "dimethylamino", "molecule": "C=CC(OC(C)=N)N(C)C", "product": "[CH]=CC(OC(C)=N)N(C)C + [H]", "bond_dissociation_enthalpy_ev": 4.847}
{"substituent": "methylthio", "molecule": "C=CC(OC(C)=N)SC", "product": "[CH]=CC(OC(C)=N)SC + [H]", "bond_dissociation_enthalpy_ev": 4.855}
{"substituent": "formyl", "molecule": "C=CC(C=O)OC(C)=N", "product": "[CH]=CC(C=O)OC(C)=N + [H]", "bond_dissociation_enthalpy_ev": 4.872}
{"substituent": "carbamoyl", "molecule": "C=CC(OC(C)=N)C(N)=O", "product": "[CH]=CC(OC(C)=N)C(N)=O + [H]", "bond_dissociation_enthalpy_ev": 4.826}
{"substituent": "propargyl", "molecule": "C#CCC(C=C)OC(C)=N", "product": "[CH]=CC(CC#C)OC(C)=N + [H]", "bond_dissociation_enthalpy_ev": 4.834}
{"substituent": "acetoxy", "molecule": "C=CC(OC(C)=N)OC(C)=O", "product": "[CH]=CC(OC(C)=N)OC(C)=O + [H]", "bond_dissociation_enthalpy_ev": 4.860}
{"substituent": "trimethylsilyl", "molecule": "C=CC(OC(C)=N)[Si](C)(C)C", "product": "[CH]=CC(OC(C)=N)[Si](C)(C)C + [H]", "bond_dissociation_enthalpy_ev": 4.849}
{"substituent": "4-methylphenyl", "molecule": "C=CC(OC(C)=N)c1ccc(C)cc1", "product": "[CH]=CC(OC(C)=N)c1ccc(C)cc1 + [H]", "bond_dissociation_enthalpy_ev": 4.847}
{"substituent": "methoxymethyl", "molecule": "C=CC(COC)OC(C)=N", "product": "[CH]=CC(COC)OC(C)=N + [H]", "bond_dissociation_enthalpy_ev": 4.845}